## Computed conformers of C#CC/C=C\C(=O)CCCO (gas phase, atoms numbered as in the SMILES, hydrogens last, machine-learned potential, ±0.4 kJ/mol)

| conformer | shape | energy above the lowest (kJ/mol) |
| --- | --- | --- |
| 1 | C2-C3-C4-C5 172°; C4-C5-C6-O7 7°; C5-C6-C8-C9 -180°; C6-C8-C9-C10 -84°; C8-C9-C10-O11 51°; hydrogen bond O11-H···O7 2.09 Å | 0.00 |
| 2 | C2-C3-C4-C5 -177°; C4-C5-C6-O7 -2°; C5-C6-C8-C9 -179°; C6-C8-C9-C10 -84°; C8-C9-C10-O11 50°; hydrogen bond O11-H···O7 2.09 Å | 0.01 |
| 3 | C2-C3-C4-C5 145°; C4-C5-C6-O7 18°; C5-C6-C8-C9 86°; C6-C8-C9-C10 51°; C8-C9-C10-O11 50°; hydrogen bond O11-H···O7 2.16 Å | 1.72 |
| 4 | C2-C3-C4-C5 -177°; C4-C5-C6-O7 1°; C5-C6-C8-C9 85°; C6-C8-C9-C10 73°; C8-C9-C10-O11 -69°; hydrogen bond O11-H···O7 2.07 Å | 4.76 |
| 5 | C2-C3-C4-C5 161°; C4-C5-C6-O7 10°; C5-C6-C8-C9 178°; C6-C8-C9-C10 176°; C8-C9-C10-O11 -61° | 5.39 |